Heats of reaction (computed, isolated molecules, 298.15 K, ±0.02 eV)

reaction,type,heat of reaction (eV)
O=C(O)N[SiH3] + methylamine (CN) → CNC(=O)N[SiH3] + water (O),condensation of the acid with methylamine,-0.194
O=C(O)CSCBr → CSCBr + carbon dioxide (O=C=O),loss of carbon dioxide,-0.366
C[Si](C)(C)C=NO + chlorine (ClCl) → C[Si](C)(C=NO)CCl + hydrogen chloride (Cl),chlorination of a saturated carbon,-1.105
C=COC(=O)CB(O)O + hydrogen bromide (Br) → O=C(CB(O)O)OCCBr,addition of hydrogen bromide to the C=C bond,-0.694
CSSCN(C)C + chlorine (ClCl) → CSSC(Cl)N(C)C + hydrogen chloride (Cl),chlorination of a saturated carbon,-1.424
NC(=O)c1cc(S)no1 + chlorine (ClCl) → NC(=O)c1onc(S)c1Cl + hydrogen chloride (Cl),chlorination of the aromatic ring,-1.003
O=NOC=CCl + water (O) → OC=CCl + O=NO,hydrolysis of the nitrite,-0.054
OCPCB(O)O → O=CPCB(O)O + hydrogen ([H][H]),loss of hydrogen from the alcohol,0.668